Relaxed molecules: computed positions (Å); atoms in the order of the SMILES, hydrogens last

atom,x (Å),y (Å),z (Å)
C1,1.356,-1.785,2.627
S2,1.978,-0.372,1.703
C3,0.419,0.475,1.308
C4,0.729,1.737,0.512
C5,0.989,1.235,-0.916
C6,0.003,0.086,-1.107
C7,-1.327,0.536,-1.712
C8,-2.215,-0.557,-2.235
O9,-1.633,1.706,-1.743
C10,-0.300,-0.418,0.315
O11,-1.002,-1.361,0.590
H12,0.839,-1.457,3.526
H13,2.228,-2.371,2.907
H14,0.690,-2.389,2.017
H15,-0.159,0.622,2.218
H16,1.568,2.293,0.926
H17,-0.149,2.383,0.515
H18,0.834,2.020,-1.651
H19,2.008,0.862,-1.004
H20,0.384,-0.750,-1.693
H21,-1.743,-1.002,-3.113
H22,-3.185,-0.153,-2.505
H23,-2.310,-1.341,-1.484

Bonds of each atom but hydrogen, with their lengths:
C1: S2 1.799, H12 1.088, H13 1.087, H14 1.086
S2: C1 1.799, C3 1.818
C3: S2 1.818, C4 1.524, C10 1.517, H15 1.088
C4: C3 1.524, C5 1.536, H16 1.088, H17 1.090
C5: C4 1.536, C6 1.526, H18 1.086, H19 1.089
C6: C5 1.526, C7 1.529, C10 1.539, H20 1.090
C7: C6 1.529, C8 1.502, O9 1.210
C8: C7 1.502, H21 1.092, H22 1.085, H23 1.090
O9: C7 1.210
C10: C3 1.517, C6 1.539, O11 1.207
O11: C10 1.207

Double bonds: C7=O9, C10=O11

C6 [C@H]: H20, C7, C10 anticlockwise seen from C5

SMILES: CS[C@H]1CC[C@H](C(C)=O)C1=O

atom,x (Å),y (Å),z (Å)
N1,1.141,-1.354,3.552
C2,0.076,-1.181,2.723
O3,-1.051,-1.518,3.032
C4,0.410,-0.562,1.412
C5,-0.561,-0.337,0.520
C6,-0.398,0.264,-0.804
C7,0.844,0.562,-1.372
C8,0.890,1.140,-2.630
N9,-0.193,1.441,-3.358
C10,-1.375,1.148,-2.815
C11,-1.528,0.568,-1.561
H12,2.049,-0.998,3.326
H13,0.971,-1.721,4.469
H14,1.442,-0.303,1.212
H15,-1.566,-0.616,0.815
H16,1.766,0.343,-0.853
H17,1.844,1.377,-3.083
H18,-2.245,1.390,-3.411
H19,-2.515,0.356,-1.176

Bonds of each atom but hydrogen, with their lengths:
N1: C2 1.361, H12 1.001, H13 1.002
C2: N1 1.361, O3 1.216, C4 1.488
O3: C2 1.216
C4: C2 1.488, C5 1.338, H14 1.083
C5: C4 1.338, C6 1.463, H15 1.084
C6: C5 1.463, C7 1.398, C11 1.394
C7: C6 1.398, C8 1.385, H16 1.080
C8: C7 1.385, N9 1.339, H17 1.082
N9: C8 1.339, C10 1.333
C10: N9 1.333, C11 1.390, H18 1.082
C11: C6 1.394, C10 1.390, H19 1.080

Double bonds: C2=O3, C4=C5
Aromatic bonds: C6:C7, C6:C11, C7:C8, C8:N9, N9:C10, C10:C11

C4=C5 E: C2 and C6 on opposite sides

SMILES: NC(=O)/C=C/c1ccncc1

atom,x (Å),y (Å),z (Å)
Cl1,2.671,1.633,-0.437
C2,1.153,0.739,-0.759
C3,1.402,-0.628,-1.352
C4,0.538,-1.535,-0.858
C5,-0.308,-0.880,0.125
C6,-1.596,-0.879,0.531
C7,-1.868,0.424,1.151
C8,-0.776,1.218,1.083
C9,0.350,0.418,0.511
H10,0.586,1.366,-1.443
H11,2.151,-0.797,-2.110
H12,0.451,-2.560,-1.182
H13,-2.335,-1.644,0.352
H14,-2.816,0.699,1.587
H15,-0.681,2.208,1.500
H16,1.082,0.224,1.302

Bonds of each atom but hydrogen, with their lengths:
Cl1: C2 1.791
C2: Cl1 1.791, C3 1.511, C9 1.536, H10 1.087
C3: C2 1.511, C4 1.347, H11 1.079
C4: C3 1.347, C5 1.453, H12 1.079
C5: C4 1.453, C6 1.350, C9 1.506
C6: C5 1.350, C7 1.468, H13 1.079
C7: C6 1.468, C8 1.352, H14 1.079
C8: C7 1.352, C9 1.495, H15 1.078
C9: C2 1.536, C5 1.506, C8 1.495, H16 1.095

Double bonds: C3=C4, C5=C6, C7=C8

SMILES: Cl[C@H]1C=CC2=CC=C[C@@H]21

atom,x (Å),y (Å),z (Å)
C1,0.345,1.318,1.544
N2,0.676,0.142,0.761
C3,1.698,0.441,-0.231
C4,-0.490,-0.520,0.199
C5,-0.102,-1.945,-0.137
O6,-0.484,-2.539,-1.119
C7,-1.177,0.158,-0.986
O8,-2.424,-0.447,-1.265
H9,-0.068,2.140,0.944
H10,-0.379,1.054,2.313
H11,1.247,1.683,2.033
H12,1.910,-0.444,-0.829
H13,1.418,1.256,-0.911
H14,2.615,0.729,0.281
H15,-1.234,-0.605,1.000
H16,0.574,-2.419,0.594
H17,-0.526,0.130,-1.863
H18,-1.380,1.201,-0.747
H19,-2.224,-1.333,-1.581

Bonds of each atom but hydrogen, with their lengths:
C1: N2 1.451, H9 1.098, H10 1.089, H11 1.089
N2: C1 1.451, C3 1.455, C4 1.454
C3: N2 1.455, H12 1.089, H13 1.098, H14 1.089
C4: N2 1.454, C5 1.515, C7 1.528, H15 1.097
C5: C4 1.515, O6 1.210, H16 1.103
O6: C5 1.210
C7: C4 1.528, O8 1.414, H17 1.093, H18 1.089
O8: C7 1.414, H19 0.962

Double bond: C5=O6

C4 [C@H]: H15, C5, C7 anticlockwise seen from N2

SMILES: CN(C)[C@H](C=O)CO

atom,x (Å),y (Å),z (Å)
N1,2.657,-1.872,1.878
C2,2.064,-0.958,1.496
C3,1.335,0.219,1.026
O4,0.159,-0.248,0.366
C5,-0.592,0.748,-0.158
O6,-0.315,1.910,-0.039
C7,-1.770,0.187,-0.899
S8,-1.260,-0.532,-2.484
H9,1.073,0.857,1.867
H10,1.952,0.794,0.337
H11,-2.286,-0.555,-0.297
H12,-2.444,1.006,-1.137
H13,-0.575,-1.554,-1.957

Bonds of each atom but hydrogen, with their lengths:
N1: C2 1.155
C2: N1 1.155, C3 1.462
C3: C2 1.462, O4 1.427, H9 1.088, H10 1.089
O4: C3 1.427, C5 1.353
C5: O4 1.353, O6 1.200, C7 1.500
O6: C5 1.200
C7: C5 1.500, S8 1.814, H11 1.086, H12 1.087
S8: C7 1.814, H13 1.338

Double bond: C5=O6
Triple bond: N1#C2

SMILES: N#CCOC(=O)CS

atom,x (Å),y (Å),z (Å)
C1,-0.658,-1.021,-2.172
N2,-0.731,-0.796,-0.732
C3,-1.715,-1.687,-0.130
C4,-1.077,0.595,-0.451
C5,0.020,1.565,-0.864
O6,-0.258,2.528,-1.541
C7,1.466,1.324,-0.455
C8,1.759,0.502,0.798
O9,1.674,-0.893,0.610
C10,0.917,0.986,1.981
N11,0.522,0.002,2.821
O12,0.635,2.160,2.127
H13,0.090,-0.367,-2.615
H14,-1.622,-0.824,-2.660
H15,-0.372,-2.053,-2.361
H16,-2.722,-1.511,-0.529
H17,-1.733,-1.532,0.947
H18,-1.439,-2.720,-0.331
H19,-1.994,0.904,-0.968
H20,-1.239,0.702,0.624
H21,1.902,2.316,-0.358
H22,1.966,0.832,-1.293
H23,2.793,0.709,1.078
H24,0.842,-1.044,0.107
H25,0.875,-0.926,2.670
H26,0.096,0.258,3.692

Bonds of each atom but hydrogen, with their lengths:
C1: N2 1.459, H13 1.088, H14 1.098, H15 1.087
N2: C1 1.459, C3 1.458, C4 1.461
C3: N2 1.458, H16 1.097, H17 1.088, H18 1.088
C4: N2 1.461, C5 1.521, H19 1.097, H20 1.092
C5: C4 1.521, O6 1.210, C7 1.522
O6: C5 1.210
C7: C5 1.522, C8 1.527, H21 1.088, H22 1.093
C8: C7 1.527, O9 1.410, C10 1.531, H23 1.091
O9: C8 1.410, H24 0.984
C10: C8 1.531, N11 1.353, O12 1.216
N11: C10 1.353, H25 1.004, H26 1.003
O12: C10 1.216

Double bonds: C5=O6, C10=O12

C8 [C@H]: H23, O9, C10 anticlockwise seen from C7

SMILES: CN(C)CC(=O)C[C@H](O)C(N)=O

atom,x (Å),y (Å),z (Å)
C1,-0.823,1.696,0.736
C2,-0.331,0.458,-0.015
C3,-0.651,-0.828,0.760
C4,-0.572,-2.103,-0.087
C5,-1.544,-2.067,-1.180
N6,-2.321,-1.989,-2.033
P7,1.419,0.563,-0.396
O8,2.035,-0.607,-1.023
O9,1.569,1.888,-1.268
O10,2.027,0.970,1.013
H11,-0.559,2.613,0.213
H12,-1.908,1.654,0.828
H13,-0.393,1.736,1.735
H14,-0.825,0.414,-0.990
H15,0.028,-0.929,1.608
H16,-1.659,-0.732,1.166
H17,0.423,-2.215,-0.515
H18,-0.782,-2.976,0.529
H19,1.897,1.673,-2.146
H20,2.969,0.780,1.063

Bonds of each atom but hydrogen, with their lengths:
C1: C2 1.529, H11 1.088, H12 1.090, H13 1.088
C2: C1 1.529, C3 1.535, P7 1.794, H14 1.094
C3: C2 1.535, C4 1.533, H15 1.091, H16 1.091
C4: C3 1.533, C5 1.463, H17 1.089, H18 1.089
C5: C4 1.463, N6 1.156
N6: C5 1.156
P7: C2 1.794, O8 1.463, O9 1.593, O10 1.588
O8: P7 1.463
O9: P7 1.593, H19 0.962
O10: P7 1.588, H20 0.962

Double bond: P7=O8
Triple bond: C5#N6

C2 [C@H]: H14, C3, P7 anticlockwise seen from C1

SMILES: C[C@H](CCC#N)P(=O)(O)O

atom,x (Å),y (Å),z (Å)
C1,4.986,-0.581,-0.716
C2,3.865,-1.169,-0.302
C3,2.526,-0.502,-0.307
S4,2.065,-0.240,1.446
C5,0.408,0.315,1.291
C6,0.124,1.594,1.558
O7,-1.102,2.177,1.564
C8,-2.182,1.431,1.114
C9,-2.243,0.993,-0.202
C10,-3.372,0.303,-0.626
C11,-4.426,0.065,0.252
C12,-4.348,0.516,1.564
C13,-3.220,1.201,2.003
C14,1.512,-1.352,-1.023
C15,1.340,-1.241,-2.470
O16,0.378,-0.675,-1.570
H17,5.933,-1.099,-0.690
H18,4.982,0.437,-1.081
H19,3.892,-2.185,0.078
H20,2.583,0.469,-0.801
H21,-0.356,-0.396,1.013
H22,0.890,2.304,1.832
H23,-1.412,1.165,-0.870
H24,-3.427,-0.047,-1.647
H25,-5.301,-0.470,-0.086
H26,-5.163,0.335,2.251
H27,-3.135,1.561,3.018
H28,1.277,-2.298,-0.545
H29,0.988,-2.094,-3.035
H30,1.934,-0.516,-3.013

Bonds of each atom but hydrogen, with their lengths:
C1: C2 1.332, H17 1.080, H18 1.081
C2: C1 1.332, C3 1.496, H19 1.085
C3: C2 1.496, S4 1.831, C14 1.504, H20 1.091
S4: C3 1.831, C5 1.754
C5: S4 1.754, C6 1.337, H21 1.080
C6: C5 1.337, O7 1.358, H22 1.080
O7: C6 1.358, C8 1.388
C8: O7 1.388, C9 1.388, C13 1.386
C9: C8 1.388, C10 1.389, H23 1.080
C10: C9 1.389, C11 1.392, H24 1.081
C11: C10 1.392, C12 1.390, H25 1.080
C12: C11 1.390, C13 1.391, H26 1.081
C13: C8 1.386, C12 1.391, H27 1.080
C14: C3 1.504, C15 1.461, O16 1.430, H28 1.086
C15: C14 1.461, O16 1.434, H29 1.082, H30 1.083
O16: C14 1.430, C15 1.434

Double bonds: C1=C2, C5=C6
Aromatic bonds: C8:C9, C8:C13, C9:C10, C10:C11, C11:C12, C12:C13

C3 [C@H]: H20, S4, C14 anticlockwise seen from C2
C5=C6 E: S4 and O7 on opposite sides

SMILES: C=C[C@H](S/C=C/Oc1ccccc1)[C@@H]1CO1